## Weakest bonds (computed, gas phase, 298.15 K, from a machine-learned potential, ±0.5 kcal/mol)

molecule: weakest bond | bond dissociation enthalpy (kcal/mol)
O=CC1CCN([N+](=O)[O-])CC1: N-N | 48.1